## Enthalpies of homolysis (calculated, isolated molecules, 298.15 K, machine-learned potential, ±2 kJ/mol)

### O=C(F)Cc1ccc(C(F)(F)F)cc1

| bond | radicals formed | enthalpy of homolysis (kJ/mol) |
| --- | --- | --- |
| C-C | O=[C]F + [CH2]c1ccc(C(F)(F)F)cc1 | 345.4 |
| C-H | O=C(F)[CH]c1ccc(C(F)(F)F)cc1 + [H] | 352.8 |
| C-C | [CH2]C(=O)F + FC(F)(F)c1cc[c]cc1 | 409.0 |
| C-C | O=C(F)Cc1cc[c]cc1 + F[C](F)F | 462.0 |
| C-H | O=C(F)Cc1[c]cc(C(F)(F)F)cc1 + [H] | 475.1 |
| C-H | O=C(F)Cc1c[c]c(C(F)(F)F)cc1 + [H] | 478.7 |
| C-F | O=C(F)Cc1ccc([C](F)F)cc1 + [F] | 498.9 |
| C-F | O=[C]Cc1ccc(C(F)(F)F)cc1 + [F] | 505.5 |

### O=C(F)Cc1ccc(F)cc1

| bond | radicals formed | enthalpy of homolysis (kJ/mol) |
| --- | --- | --- |
| C-C | O=[C]F + [CH2]c1ccc(F)cc1 | 347.7 |
| C-H | O=C(F)[CH]c1ccc(F)cc1 + [H] | 348.0 |
| C-C | [CH2]C(=O)F + Fc1cc[c]cc1 | 411.5 |
| C-H | O=C(F)Cc1[c]cc(F)cc1 + [H] | 473.7 |
| C-H | O=C(F)Cc1c[c]c(F)cc1 + [H] | 483.1 |
| C-F | O=[C]Cc1ccc(F)cc1 + [F] | 506.2 |
| C-F | O=C(F)Cc1cc[c]cc1 + [F] | 529.5 |

### O=C(F)Cc1ccccc1

| bond | radicals formed | enthalpy of homolysis (kJ/mol) |
| --- | --- | --- |
| C-C | O=[C]F + [CH2]c1ccccc1 | 347.3 |
| C-H | O=C(F)[CH]c1ccccc1 + [H] | 348.3 |
| C-C | [CH2]C(=O)F + [c]1ccccc1 | 408.2 |
| C-H | O=C(F)Cc1cc[c]cc1 + [H] | 472.2 |
| C-H | O=C(F)Cc1c[c]ccc1 + [H] | 472.5 |
| C-H | O=C(F)Cc1[c]cccc1 + [H] | 473.5 |
| C-F | O=[C]Cc1ccccc1 + [F] | 505.4 |

### O=C(F)Cc1cccs1

| bond | radicals formed | enthalpy of homolysis (kJ/mol) |
| --- | --- | --- |
| C-H | O=C(F)[CH]c1cccs1 + [H] | 331.6 |
| C-C | O=[C]F + [CH2]c1cccs1 | 333.5 |
| C-C | [CH2]C(=O)F + [c]1cccs1 | 426.9 |
| C-H | O=C(F)Cc1[c]ccs1 + [H] | 483.8 |
| C-H | O=C(F)Cc1c[c]cs1 + [H] | 484.4 |
| C-H | O=C(F)Cc1cc[c]s1 + [H] | 493.4 |
| C-F | O=[C]Cc1cccs1 + [F] | 505.3 |

### C#CCCC(N)=O

| bond | radicals formed | enthalpy of homolysis (kJ/mol) |
| --- | --- | --- |
| C-C | C#C[CH2] + [CH2]C(N)=O | 316.0 |
| C-C | C#CC[CH2] + N[C]=O | 368.9 |
| C-H | C#C[CH]CC(N)=O + [H] | 372.6 |
| C-H | C#CC[CH]C(N)=O + [H] | 399.2 |
| C-N | C#CCC[C]=O + [NH2] | 413.3 |
| N-H | C#CCCC([NH])=O + [H] | 469.6 |
| C-C | [C]#C + [CH2]CC(N)=O | 524.0 |
| C-H | [C]#CCCC(N)=O + [H] | 557.4 |

### CC(=O)NCC(N)=O

| bond | radicals formed | enthalpy of homolysis (kJ/mol) |
| --- | --- | --- |
| C-C | [CH2]NC(C)=O + N[C]=O | 345.9 |
| C-H | CC(=O)N[CH]C(N)=O + [H] | 355.9 |
| C-C | [CH3] + NC(=O)CN[C]=O | 375.6 |
| C-N | CC([NH])=O + [CH2]C(N)=O | 393.7 |
| C-N | C[C]=O + [NH]CC(N)=O | 401.5 |
| C-H | [CH2]C(=O)NCC(N)=O + [H] | 412.2 |
| C-N | CC(=O)NC[C]=O + [NH2] | 425.5 |
| N-H | CC(=O)[N]CC(N)=O + [H] | 454.8 |
| N-H | CC(=O)NCC([NH])=O + [H] | 476.3 |

### CC(C)(C)CC(N)=O

| bond | radicals formed | enthalpy of homolysis (kJ/mol) |
| --- | --- | --- |
| C-C | C[C](C)C + [CH2]C(N)=O | 347.3 |
| C-C | [CH3] + C[C](C)CC(N)=O | 362.7 |
| C-C | [CH2]C(C)(C)C + N[C]=O | 364.5 |
| C-H | CC(C)(C)[CH]C(N)=O + [H] | 397.6 |
| C-N | CC(C)(C)C[C]=O + [NH2] | 408.1 |
| C-H | [CH2]C(C)(C)CC(N)=O + [H] | 429.9 |
| N-H | CC(C)(C)CC([NH])=O + [H] | 467.4 |

### CS(=O)(=O)CC(N)=O

| bond | radicals formed | enthalpy of homolysis (kJ/mol) |
| --- | --- | --- |
| C-S | C[S](=O)=O + [CH2]C(N)=O | 289.1 |
| C-S | [CH3] + NC(=O)C[S](=O)=O | 310.5 |
| C-C | [CH2]S(C)(=O)=O + N[C]=O | 379.1 |
| C-H | CS(=O)(=O)[CH]C(N)=O + [H] | 418.6 |
| C-N | CS(=O)(=O)C[C]=O + [NH2] | 432.5 |
| C-H | [CH2]S(=O)(=O)CC(N)=O + [H] | 438.8 |
| N-H | CS(=O)(=O)CC([NH])=O + [H] | 480.0 |